## Proton affinities, computed (gas phase, 298.15 K, machine-learned potential, ±0.02 eV)

### C=CC=C(C(=C)C)C(=O)O

ion formed,atom,proton affinity (eV)
C=CC=C(C(=C)C)C(O)=[OH+],O,8.920

### COCC=NC(=O)CCOC

ion formed,atom,proton affinity (eV)
COCC=[NH+]C(=O)CCOC,N,9.908
COCC=NC(=[OH+])CCOC,O,9.682